## Vibrations of C#CN(C(=O)Nc1nnno1)[C@H]1CS[C@H](OCC)O[C@@H]1[N+](=O)[O-], C10H12N6O6S, calculated (isolated molecules, harmonic)

Harmonic vibrations (cm^-1): 24, 26, 32, 52, 60, 68, 81, 82, 111, 120, 137, 158, 164, 182, 194, 210, 254, 259, 283, 311, 323, 352, 369, 385, 404, 430, 441, 460, 485, 520, 539, 566, 572, 595, 620, 650, 671, 703, 710, 751, 765, 777, 794, 822, 830, 842, 878, 914, 932, 950, 986, 1006, 1032, 1043, 1062, 1089, 1109, 1131, 1149, 1154, 1158, 1192, 1200, 1235, 1263, 1278, 1313, 1322, 1326, 1365, 1370, 1395, 1407, 1414, 1427, 1442, 1445, 1463, 1490, 1495, 1508, 1523, 1529, 1619, 1641, 1791, 2208, 3031, 3052, 3084, 3086, 3094, 3122, 3135, 3140, 3142, 3155, 3464, 3582
Zero-point energy: 156.6 kcal/mol
Entropy at 298.15 K (vibrations below 60 cm^-1 counted as 60): 652.2 J/(mol K)
Rotational constants (GHz): 0.528, 0.125, 0.120